# Calculated bond dissociation enthalpy by substituent (isolated molecules, 298.15 K, from a machine-learned potential, ±2 kJ/mol)

substituent: molecule, product, bond dissociation enthalpy (kJ/mol)
H: NCCc1ccc(Cl)cc1, [NH]CCc1ccc(Cl)cc1 + [H], 420.0
dimethylamino: CN(C)C(N)Cc1ccc(Cl)cc1, CN(C)C([NH])Cc1ccc(Cl)cc1 + [H], 422.6
methoxycarbonyl: COC(=O)C(N)Cc1ccc(Cl)cc1, COC(=O)C([NH])Cc1ccc(Cl)cc1 + [H], 425.5
cyano: N#CC(N)Cc1ccc(Cl)cc1, N#CC([NH])Cc1ccc(Cl)cc1 + [H], 433.8
chloro: NC(Cl)Cc1ccc(Cl)cc1, [NH]C(Cl)Cc1ccc(Cl)cc1 + [H], 438.4